**Calculated electron affinities of radicals (isolated molecules, 298.15 K, machine-learned potential, ±2 kJ/mol)**

| radical | anion | electron affinity (kJ/mol) |
| --- | --- | --- |
| [CH2]S(=O)(=O)N1CCN(C=C)CC1 | C=CN1CCN(S([CH2-])(=O)=O)CC1 | 230 |